Calculated bond lengths and angles (gas phase, atoms numbered as in the SMILES, hydrogens last):

C=C(C)c1nccc(NC(C)=O)n1

bond,length (Å)
C1=C2,1.338
C2-C3,1.499
C2-C4,1.482
C4:N5,1.340
N5:C6,1.330
C6:C7,1.387
C7:C8,1.390
C8-N9,1.390
N9-C10,1.376
C10-C11,1.508
C10=O12,1.213
C8:N13,1.335
N13:C4,1.336

angle,value (degrees)
C1-C2-C3,122.5
C1-C2-C4,120.0
C3-C2-C4,117.4
C2-C4-N5,118.3
C2-C4-N13,116.4
N5-C4-N13,125.3
C4-N5-C6,115.9
N5-C6-C7,124.0
C6-C7-C8,115.1
C7-C8-N9,124.7
C7-C8-N13,122.3
N9-C8-N13,113.0
C8-N9-C10,128.3
N9-C10-C11,114.1

C=C(C)c1nccc([SiH3])n1

bond,length (Å)
C1=C2,1.338
C2-C3,1.498
C2-C4,1.481
C4:N5,1.346
N5:C6,1.325
C6:C7,1.392
C7:C8,1.388
C8-Si9,1.878
C8:N10,1.349
N10:C4,1.336

angle,value (degrees)
C1-C2-C3,122.6
C1-C2-C4,120.2
C3-C2-C4,117.2
C2-C4-N5,118.0
C2-C4-N10,116.7
N5-C4-N10,125.3
C4-N5-C6,116.6
N5-C6-C7,122.7
C6-C7-C8,117.1
C7-C8-Si9,124.4
C7-C8-N10,120.7
Si9-C8-N10,114.9
C8-N10-C4,117.7

C=CCc1ccnc(CCl)n1

bond,length (Å)
C1=C2,1.331
C2-C3,1.502
C3-C4,1.503
C4:C5,1.391
C5:C6,1.385
C6:N7,1.334
N7:C8,1.334
C8-C9,1.496
C9-Cl10,1.789
C8:N11,1.333
N11:C4,1.337

angle,value (degrees)
C1-C2-C3,123.9
C2-C3-C4,110.8
C3-C4-C5,122.4
C3-C4-N11,116.7
C5-C4-N11,120.9
C4-C5-C6,117.3
C5-C6-N7,122.5
C6-N7-C8,115.6
N7-C8-C9,116.6
N7-C8-N11,126.8
C9-C8-N11,116.5
C8-C9-Cl10,109.5
C8-N11-C4,116.9

C=CCc1ccnc(CO)n1

bond,length (Å)
C1=C2,1.331
C2-C3,1.502
C3-C4,1.502
C4:C5,1.387
C5:C6,1.388
C6:N7,1.331
N7:C8,1.335
C8-C9,1.505
C9-O10,1.403
C8:N11,1.330
N11:C4,1.340

angle,value (degrees)
C1-C2-C3,123.9
C2-C3-C4,110.8
C3-C4-C5,122.6
C3-C4-N11,116.8
C5-C4-N11,120.6
C4-C5-C6,117.2
C5-C6-N7,122.7
C6-N7-C8,115.6
N7-C8-C9,116.8
N7-C8-N11,126.5
C9-C8-N11,116.6
C8-C9-O10,112.6
C8-N11-C4,117.4

C=CCc1ccnc(Cc2ccccc2)n1

bond,length (Å)
C1=C2,1.331
C2-C3,1.502
C3-C4,1.503
C4:C5,1.390
C5:C6,1.384
C6:N7,1.334
N7:C8,1.336
C8-C9,1.503
C9-C10,1.510
C10:C11,1.395
C11:C12,1.390
C12:C13,1.391
C13:C14,1.390
C14:C15,1.391
C8:N16,1.336
N16:C4,1.336
C15:C10,1.393

angle,value (degrees)
C1-C2-C3,124.0
C2-C3-C4,110.6
C3-C4-C5,122.3
C3-C4-N16,116.6
C5-C4-N16,121.1
C4-C5-C6,117.0
C5-C6-N7,122.6
C6-N7-C8,115.9
N7-C8-C9,117.0
N7-C8-N16,126.2
C9-C8-N16,116.7
C8-C9-C10,110.0
C9-C10-C11,120.2
C9-C10-C15,120.7